Calculated reaction thermochemistry (isolated molecules, 298.15 K, ±0.5 kcal/mol)

{"reaction": "OCCC=CP + ClCl = OCC(Cl)C=CP + Cl", "type": "chlorination of a saturated carbon", "heat_of_reaction_kcal_per_mol": -30.6, "gibbs_energy_of_reaction_kcal_per_mol": -30.1}
{"reaction": "C1NCC2OCSC2O1 + ClCl = ClC12CNCOC1SCO2 + Cl", "type": "chlorination of a saturated carbon", "heat_of_reaction_kcal_per_mol": -34.0, "gibbs_energy_of_reaction_kcal_per_mol": -33.1}
{"reaction": "COC(=O)C(=O)CC=O + O = CO + O=CCC(=O)C(=O)O", "type": "hydrolysis of the C(=O)-O bond", "heat_of_reaction_kcal_per_mol": 3.9, "gibbs_energy_of_reaction_kcal_per_mol": 2.8}
{"reaction": "COCC1CN1S + C = CC1CN1S + COC", "type": "exchange of groups with methane", "heat_of_reaction_kcal_per_mol": 4.8, "gibbs_energy_of_reaction_kcal_per_mol": 3.1}
{"reaction": "CCn1cccc1 + ClCl = CC(Cl)n1cccc1 + Cl", "type": "chlorination of a saturated carbon", "heat_of_reaction_kcal_per_mol": -30.3, "gibbs_energy_of_reaction_kcal_per_mol": -29.4}
{"reaction": "CCC=NCC(=O)O = CCC=NC + O=C=O", "type": "loss of carbon dioxide", "heat_of_reaction_kcal_per_mol": -7.0, "gibbs_energy_of_reaction_kcal_per_mol": -17.7}
{"reaction": "[SiH3][SiH2]CS + ClCl = [SiH3][SiH2]C(S)Cl + Cl", "type": "chlorination of a saturated carbon", "heat_of_reaction_kcal_per_mol": -26.6, "gibbs_energy_of_reaction_kcal_per_mol": -25.9}
{"reaction": "NS(=O)(=O)CCF + C = CCS(N)(=O)=O + CF", "type": "exchange of groups with methane", "heat_of_reaction_kcal_per_mol": 3.7, "gibbs_energy_of_reaction_kcal_per_mol": 2.1}